**Computed bond dissociation enthalpies (isolated molecules, 298.15 K, ±0.02 eV)**

**COC(C)(O)B(O)O**

bond  radicals formed                          bond dissociation enthalpy (eV)
C-C   CO[C](O)B(O)O + methyl radical, [CH3]    3.287
C-O   methyl radical, [CH3] + CC([O])(O)B(O)O  3.314
C-O   methoxy radical, C[O] + C[C](O)B(O)O     3.331
C-O   CO[C](C)B(O)O + hydroxyl radical, [OH]   3.831
C-H   [CH2]OC(C)(O)B(O)O + hydrogen atom, [H]  4.192
C-B   CO[C](C)O + O[B]O                        4.194
O-H   COC(C)([O])B(O)O + hydrogen atom, [H]    4.295
C-H   [CH2]C(O)(OC)B(O)O + hydrogen atom, [H]  4.434
O-H   COC(C)(O)B([O])O + hydrogen atom, [H]    4.782
B-O   COC(C)(O)[B]O + hydroxyl radical, [OH]   6.557

**CN(C)N1CCOC(S)C1**

bond  radicals formed                            bond dissociation enthalpy (eV)
N-N   C[N]C + SC1C[N]CCO1                        2.538
C-N   methyl radical, [CH3] + C[N]N1CCOC(S)C1    2.809
C-S   CN(C)N1C[CH]OCC1 + sulfanyl radical, [SH]  3.229
S-H   CN(C)N1CCOC([S])C1 + hydrogen atom, [H]    3.806
C-H   CN(C)N1[CH]C(S)OCC1 + hydrogen atom, [H]   3.986
C-H   [CH2]N(C)N1CCOC(S)C1 + hydrogen atom, [H]  4.039
C-H   CN(C)N1[CH]COC(S)C1 + hydrogen atom, [H]   4.089
C-H   CN(C)N1CCO[C](S)C1 + hydrogen atom, [H]    4.117
C-H   CN(C)N1C[CH]OC(S)C1 + hydrogen atom, [H]   4.233

**CCc1cccc(S(=O)(=O)NCC(N)=O)c1**

bond  radicals formed                                           bond dissociation enthalpy (eV)
N-S   CCc1cccc([S](=O)=O)c1 + [NH]CC(N)=O                       3.151
C-C   methyl radical, [CH3] + [CH2]c1cccc(S(=O)(=O)NCC(N)=O)c1  3.377
C-C   [CH2]NS(=O)(=O)c1cccc(CC)c1 + N[C]=O                      3.610
C-S   CCc1c[c]ccc1 + NC(=O)CN[S](=O)=O                          3.719
C-H   CCc1cccc(S(=O)(=O)N[CH]C(N)=O)c1 + hydrogen atom, [H]     3.730
C-N   CCc1cccc(S([NH])(=O)=O)c1 + [CH2]C(N)=O                   3.762
C-H   C[CH]c1cccc(S(=O)(=O)NCC(N)=O)c1 + hydrogen atom, [H]     3.808
C-N   CCc1cccc(S(=O)(=O)NC[C]=O)c1 + amino radical, [NH2]       4.345
C-H   [CH2]Cc1cccc(S(=O)(=O)NCC(N)=O)c1 + hydrogen atom, [H]    4.402
N-H   CCc1cccc(S(=O)(=O)[N]CC(N)=O)c1 + hydrogen atom, [H]      4.407
C-C   ethyl radical, [CH2]C + NC(=O)CNS(=O)(=O)c1c[c]ccc1       4.468
N-H   CCc1cccc(S(=O)(=O)NCC([NH])=O)c1 + hydrogen atom, [H]     4.850
C-H   CCc1[c]ccc(S(=O)(=O)NCC(N)=O)c1 + hydrogen atom, [H]      4.900
C-H   CCc1c[c]cc(S(=O)(=O)NCC(N)=O)c1 + hydrogen atom, [H]      4.902
C-H   CCc1[c]c(S(=O)(=O)NCC(N)=O)ccc1 + hydrogen atom, [H]      4.933
C-H   CCc1cc[c]c(S(=O)(=O)NCC(N)=O)c1 + hydrogen atom, [H]      4.952

**CS(=O)(=O)c1cc(C#N)nc(CO)n1**

bond  radicals formed                                          bond dissociation enthalpy (eV)
C-S   C[S](=O)=O + N#Cc1c[c]nc(CO)n1                           3.167
C-S   methyl radical, [CH3] + N#Cc1cc([S](=O)=O)nc(CO)n1       3.220
C-H   CS(=O)(=O)c1cc(C#N)nc([CH]O)n1 + hydrogen atom, [H]      3.399
C-O   [CH2]c1nc(C#N)cc(S(C)(=O)=O)n1 + hydroxyl radical, [OH]  3.655
C-C   CS(=O)(=O)c1cc(C#N)n[c]n1 + [CH2]O                       4.393
C-H   [CH2]S(=O)(=O)c1cc(C#N)nc(CO)n1 + hydrogen atom, [H]     4.558
O-H   CS(=O)(=O)c1cc(C#N)nc(C[O])n1 + hydrogen atom, [H]       4.694
C-H   CS(=O)(=O)c1[c]c(C#N)nc(CO)n1 + hydrogen atom, [H]       5.163
C-C   CS(=O)(=O)c1c[c]nc(CO)n1 + [C]#N                         5.299

**Cn1cnc(C(=O)O)n1**

bond  radicals formed                            bond dissociation enthalpy (eV)
C-H   [CH2]n1cnc(C(=O)O)n1 + hydrogen atom, [H]  4.181
C-N   methyl radical, [CH3] + O=C(O)C1=N[N]C=N1  4.314
C-C   Cn1cn[c]n1 + O=[C]O                        4.726
C-O   Cn1cnc([C]=O)n1 + hydroxyl radical, [OH]   4.759
O-H   Cn1cnc(C([O])=O)n1 + hydrogen atom, [H]    4.792
C-H   Cn1[c]nc(C(=O)O)n1 + hydrogen atom, [H]    5.172

**C=CN(Cl)C(=O)O**

bond  radicals formed                         bond dissociation enthalpy (eV)
Cl-N  C=C[N]C(=O)O + chlorine atom, [Cl]      2.026
C-N   C=C[N]Cl + O=[C]O                       3.120
C-N   vinyl radical, [CH]=C + O=C(O)[N]Cl     4.141
C-O   C=CN(Cl)[C]=O + hydroxyl radical, [OH]  4.534
O-H   C=CN(Cl)C([O])=O + hydrogen atom, [H]   4.757
C-H   C=[C]N(Cl)C(=O)O + hydrogen atom, [H]   4.792
C-H   [CH]=CN(Cl)C(=O)O + hydrogen atom, [H]  4.927

**CCc1coc(C(=O)OC)n1**

bond  radicals formed                                bond dissociation enthalpy (eV)
C-C   methyl radical, [CH3] + [CH2]c1coc(C(=O)OC)n1  3.463
C-O   CCc1coc(C([O])=O)n1 + methyl radical, [CH3]    3.861
C-H   C[CH]c1coc(C(=O)OC)n1 + hydrogen atom, [H]     3.862
C-H   [CH2]OC(=O)c1nc(CC)co1 + hydrogen atom, [H]    4.309
C-O   CCc1coc([C]=O)n1 + methoxy radical, C[O]       4.348
C-H   [CH2]Cc1coc(C(=O)OC)n1 + hydrogen atom, [H]    4.430
C-C   CCc1co[c]n1 + CO[C]=O                          4.709
C-C   ethyl radical, [CH2]C + COC(=O)c1n[c]co1       4.811
C-H   CCc1[c]oc(C(=O)OC)n1 + hydrogen atom, [H]      5.262

**FC(F)C=Cc1cccc(C(F)(F)F)c1**

bond  radicals formed                                    bond dissociation enthalpy (eV)
C-H   F[C](F)C=Cc1cccc(C(F)(F)F)c1 + hydrogen atom, [H]  3.710
C-F   fluorine atom, [F] + F[CH]C=Cc1cccc(C(F)(F)F)c1    4.355
C-C   F[CH]F + [CH]=Cc1cccc(C(F)(F)F)c1                  4.542
C-H   FC(F)C=[C]c1cccc(C(F)(F)F)c1 + hydrogen atom, [H]  4.553
C-C   FC(F)C=Cc1c[c]ccc1 + F[C](F)F                      4.772
C-H   FC(F)[C]=Cc1cccc(C(F)(F)F)c1 + hydrogen atom, [H]  4.871
C-H   FC(F)C=Cc1[c]ccc(C(F)(F)F)c1 + hydrogen atom, [H]  4.890
C-H   FC(F)C=Cc1c[c]cc(C(F)(F)F)c1 + hydrogen atom, [H]  4.922
C-H   FC(F)C=Cc1[c]c(C(F)(F)F)ccc1 + hydrogen atom, [H]  4.939
C-H   FC(F)C=Cc1cc[c]c(C(F)(F)F)c1 + hydrogen atom, [H]  4.971
C-C   [CH]=CC(F)F + FC(F)(F)c1c[c]ccc1                   5.094
C-F   F[C](F)c1cccc(C=CC(F)F)c1 + fluorine atom, [F]     5.154